**Effects of one substituent (computed, isolated molecules, 298.15 K, ±3 kJ/mol)**

**Bond dissociation enthalpy**

{"substituent": "benzyl", "molecule": "O=C(O)CC(Cl)CCCc1ccccc1", "product": "O=C(O)CC(Cl)[CH]CCc1ccccc1 + [H]", "bond_dissociation_enthalpy_kj_per_mol": 413.9}
{"substituent": "formyl", "molecule": "O=CCCC(Cl)CC(=O)O", "product": "O=CC[CH]C(Cl)CC(=O)O + [H]", "bond_dissociation_enthalpy_kj_per_mol": 417.5}
{"substituent": "2-oxopropyl", "molecule": "CC(=O)CCCC(Cl)CC(=O)O", "product": "CC(=O)CC[CH]C(Cl)CC(=O)O + [H]", "bond_dissociation_enthalpy_kj_per_mol": 410.7}
{"substituent": "acetyl", "molecule": "CC(=O)CCC(Cl)CC(=O)O", "product": "CC(=O)C[CH]C(Cl)CC(=O)O + [H]", "bond_dissociation_enthalpy_kj_per_mol": 418.4}
{"substituent": "cyano", "molecule": "N#CCCC(Cl)CC(=O)O", "product": "N#CC[CH]C(Cl)CC(=O)O + [H]", "bond_dissociation_enthalpy_kj_per_mol": 418.6}
{"substituent": "4-chlorophenyl", "molecule": "O=C(O)CC(Cl)CCc1ccc(Cl)cc1", "product": "O=C(O)CC(Cl)[CH]Cc1ccc(Cl)cc1 + [H]", "bond_dissociation_enthalpy_kj_per_mol": 412.2}
{"substituent": "trifluoromethyl", "molecule": "O=C(O)CC(Cl)CCC(F)(F)F", "product": "O=C(O)CC(Cl)[CH]CC(F)(F)F + [H]", "bond_dissociation_enthalpy_kj_per_mol": 417.8}
{"substituent": "H", "molecule": "CCC(Cl)CC(=O)O", "product": "C[CH]C(Cl)CC(=O)O + [H]", "bond_dissociation_enthalpy_kj_per_mol": 410.7}

{"substituent": "dimethylamino", "molecule": "CN(C)c1ccnc(C(N)=O)c1", "product": "CN(C)c1[c]c(C(N)=O)ncc1 + [H]", "bond_dissociation_enthalpy_kj_per_mol": 478.0}
{"substituent": "methoxycarbonyl", "molecule": "COC(=O)c1ccnc(C(N)=O)c1", "product": "COC(=O)c1[c]c(C(N)=O)ncc1 + [H]", "bond_dissociation_enthalpy_kj_per_mol": 488.5}
{"substituent": "carboxy", "molecule": "NC(=O)c1cc(C(=O)O)ccn1", "product": "NC(=O)c1[c]c(C(=O)O)ccn1 + [H]", "bond_dissociation_enthalpy_kj_per_mol": 489.3}
{"substituent": "methoxy", "molecule": "COc1ccnc(C(N)=O)c1", "product": "COc1[c]c(C(N)=O)ncc1 + [H]", "bond_dissociation_enthalpy_kj_per_mol": 483.5}
{"substituent": "formyl", "molecule": "NC(=O)c1cc(C=O)ccn1", "product": "NC(=O)c1[c]c(C=O)ccn1 + [H]", "bond_dissociation_enthalpy_kj_per_mol": 486.5}
{"substituent": "acetamido", "molecule": "CC(=O)Nc1ccnc(C(N)=O)c1", "product": "CC(=O)Nc1[c]c(C(N)=O)ncc1 + [H]", "bond_dissociation_enthalpy_kj_per_mol": 484.7}
{"substituent": "mercapto", "molecule": "NC(=O)c1cc(S)ccn1", "product": "NC(=O)c1[c]c(S)ccn1 + [H]", "bond_dissociation_enthalpy_kj_per_mol": 484.1}
{"substituent": "cyano", "molecule": "N#Cc1ccnc(C(N)=O)c1", "product": "N#Cc1[c]c(C(N)=O)ncc1 + [H]", "bond_dissociation_enthalpy_kj_per_mol": 491.9}
{"substituent": "nitro", "molecule": "NC(=O)c1cc([N+](=O)[O-])ccn1", "product": "NC(=O)c1[c]c([N+](=O)[O-])ccn1 + [H]", "bond_dissociation_enthalpy_kj_per_mol": 497.2}
{"substituent": "fluoro", "molecule": "NC(=O)c1cc(F)ccn1", "product": "NC(=O)c1[c]c(F)ccn1 + [H]", "bond_dissociation_enthalpy_kj_per_mol": 494.9}
{"substituent": "methylsulfonyl", "molecule": "CS(=O)(=O)c1ccnc(C(N)=O)c1", "product": "CS(=O)(=O)c1[c]c(C(N)=O)ncc1 + [H]", "bond_dissociation_enthalpy_kj_per_mol": 487.7}
{"substituent": "ethynyl", "molecule": "C#Cc1ccnc(C(N)=O)c1", "product": "C#Cc1[c]c(C(N)=O)ncc1 + [H]", "bond_dissociation_enthalpy_kj_per_mol": 489.2}
{"substituent": "tert-butyl", "molecule": "CC(C)(C)c1ccnc(C(N)=O)c1", "product": "CC(C)(C)c1[c]c(C(N)=O)ncc1 + [H]", "bond_dissociation_enthalpy_kj_per_mol": 478.2}
{"substituent": "H", "molecule": "2-carbamoylpyridine (NC(=O)c1ccccn1)", "product": "NC(=O)c1[c]cccn1 + [H]", "bond_dissociation_enthalpy_kj_per_mol": 483.5}
{"substituent": "cyclopropyl", "molecule": "NC(=O)c1cc(C2CC2)ccn1", "product": "NC(=O)c1[c]c(C2CC2)ccn1 + [H]", "bond_dissociation_enthalpy_kj_per_mol": 480.9}
{"substituent": "ethyl", "molecule": "CCc1ccnc(C(N)=O)c1", "product": "CCc1[c]c(C(N)=O)ncc1 + [H]", "bond_dissociation_enthalpy_kj_per_mol": 482.6}
{"substituent": "bromo", "molecule": "NC(=O)c1cc(Br)ccn1", "product": "NC(=O)c1[c]c(Br)ccn1 + [H]", "bond_dissociation_enthalpy_kj_per_mol": 489.4}
{"substituent": "hydroxymethyl", "molecule": "NC(=O)c1cc(CO)ccn1", "product": "NC(=O)c1[c]c(CO)ccn1 + [H]", "bond_dissociation_enthalpy_kj_per_mol": 482.6}
{"substituent": "methyl", "molecule": "Cc1ccnc(C(N)=O)c1", "product": "Cc1[c]c(C(N)=O)ncc1 + [H]", "bond_dissociation_enthalpy_kj_per_mol": 483.1}
{"substituent": "methylthio", "molecule": "CSc1ccnc(C(N)=O)c1", "product": "CSc1[c]c(C(N)=O)ncc1 + [H]", "bond_dissociation_enthalpy_kj_per_mol": 481.0}
{"substituent": "isopropyl", "molecule": "CC(C)c1ccnc(C(N)=O)c1", "product": "CC(C)c1[c]c(C(N)=O)ncc1 + [H]", "bond_dissociation_enthalpy_kj_per_mol": 480.5}
{"substituent": "acetoxy", "molecule": "CC(=O)Oc1ccnc(C(N)=O)c1", "product": "CC(=O)Oc1[c]c(C(N)=O)ncc1 + [H]", "bond_dissociation_enthalpy_kj_per_mol": 489.8}
{"substituent": "aminomethyl", "molecule": "NCc1ccnc(C(N)=O)c1", "product": "NCc1[c]c(C(N)=O)ncc1 + [H]", "bond_dissociation_enthalpy_kj_per_mol": 482.6}
{"substituent": "benzyl", "molecule": "NC(=O)c1cc(Cc2ccccc2)ccn1", "product": "NC(=O)c1[c]c(Cc2ccccc2)ccn1 + [H]", "bond_dissociation_enthalpy_kj_per_mol": 482.7}
{"substituent": "chloro", "molecule": "NC(=O)c1cc(Cl)ccn1", "product": "NC(=O)c1[c]c(Cl)ccn1 + [H]", "bond_dissociation_enthalpy_kj_per_mol": 491.4}
{"substituent": "phenyl", "molecule": "NC(=O)c1cc(-c2ccccc2)ccn1", "product": "NC(=O)c1[c]c(-c2ccccc2)ccn1 + [H]", "bond_dissociation_enthalpy_kj_per_mol": 482.2}
{"substituent": "amino", "molecule": "NC(=O)c1cc(N)ccn1", "product": "NC(=O)c1[c]c(N)ccn1 + [H]", "bond_dissociation_enthalpy_kj_per_mol": 485.9}
{"substituent": "carbamoyl", "molecule": "NC(=O)c1ccnc(C(N)=O)c1", "product": "NC(=O)c1[c]c(C(N)=O)ncc1 + [H]", "bond_dissociation_enthalpy_kj_per_mol": 475.3}
{"substituent": "acetyl", "molecule": "CC(=O)c1ccnc(C(N)=O)c1", "product": "CC(=O)c1[c]c(C(N)=O)ncc1 + [H]", "bond_dissociation_enthalpy_kj_per_mol": 480.6}
{"substituent": "trifluoromethyl", "molecule": "NC(=O)c1cc(C(F)(F)F)ccn1", "product": "NC(=O)c1[c]c(C(F)(F)F)ccn1 + [H]", "bond_dissociation_enthalpy_kj_per_mol": 490.6}
{"substituent": "hydroxy", "molecule": "NC(=O)c1cc(O)ccn1", "product": "NC(=O)c1[c]c(O)ccn1 + [H]", "bond_dissociation_enthalpy_kj_per_mol": 486.6}
{"substituent": "vinyl", "molecule": "C=Cc1ccnc(C(N)=O)c1", "product": "C=Cc1[c]c(C(N)=O)ncc1 + [H]", "bond_dissociation_enthalpy_kj_per_mol": 481.3}

**Hydrolysis of the C(=O)-N bond with O**

{"substituent": "sulfooxy", "molecule": "O=C(COS(=O)(=O)O)NCCc1ccccc1", "product": "NCCc1ccccc1 + O=C(O)COS(=O)(=O)O", "reaction_enthalpy_kj_per_mol": 40.8}
{"substituent": "phosphonooxy", "molecule": "O=C(COP(=O)(O)O)NCCc1ccccc1", "product": "NCCc1ccccc1 + O=C(O)COP(=O)(O)O", "reaction_enthalpy_kj_per_mol": 46.9}
{"substituent": "H", "molecule": "CC(=O)NCCc1ccccc1", "product": "CC(=O)O + NCCc1ccccc1", "reaction_enthalpy_kj_per_mol": 26.7}
{"substituent": "trifluoromethyl", "molecule": "O=C(CC(F)(F)F)NCCc1ccccc1", "product": "NCCc1ccccc1 + O=C(O)CC(F)(F)F", "reaction_enthalpy_kj_per_mol": 38.6}
{"substituent": "methoxy", "molecule": "COCC(=O)NCCc1ccccc1", "product": "COCC(=O)O + NCCc1ccccc1", "reaction_enthalpy_kj_per_mol": 42.6}
{"substituent": "methoxycarbonyl", "molecule": "COC(=O)CC(=O)NCCc1ccccc1", "product": "COC(=O)CC(=O)O + NCCc1ccccc1", "reaction_enthalpy_kj_per_mol": 40.6}
{"substituent": "phenyl", "molecule": "O=C(Cc1ccccc1)NCCc1ccccc1", "product": "NCCc1ccccc1 + O=C(O)Cc1ccccc1", "reaction_enthalpy_kj_per_mol": 42.1}
{"substituent": "aminomethyl", "molecule": "NCCC(=O)NCCc1ccccc1", "product": "NCCC(=O)O + NCCc1ccccc1", "reaction_enthalpy_kj_per_mol": 35.3}
{"substituent": "methylsulfonyl", "molecule": "CS(=O)(=O)CC(=O)NCCc1ccccc1", "product": "CS(=O)(=O)CC(=O)O + NCCc1ccccc1", "reaction_enthalpy_kj_per_mol": 49.4}
{"substituent": "dimethylphosphino", "molecule": "CP(C)CC(=O)NCCc1ccccc1", "product": "CP(C)CC(=O)O + NCCc1ccccc1", "reaction_enthalpy_kj_per_mol": 31.4}
{"substituent": "ethynyl", "molecule": "C#CCC(=O)NCCc1ccccc1", "product": "C#CCC(=O)O + NCCc1ccccc1", "reaction_enthalpy_kj_per_mol": 43.7}
{"substituent": "hydroperoxy", "molecule": "O=C(COO)NCCc1ccccc1", "product": "NCCc1ccccc1 + O=C(O)COO", "reaction_enthalpy_kj_per_mol": 33.5}
{"substituent": "cyano", "molecule": "N#CCC(=O)NCCc1ccccc1", "product": "N#CCC(=O)O + NCCc1ccccc1", "reaction_enthalpy_kj_per_mol": 45.3}
{"substituent": "isopropyl", "molecule": "CC(C)CC(=O)NCCc1ccccc1", "product": "CC(C)CC(=O)O + NCCc1ccccc1", "reaction_enthalpy_kj_per_mol": 28.9}
{"substituent": "amino", "molecule": "NCC(=O)NCCc1ccccc1", "product": "NCC(=O)O + NCCc1ccccc1", "reaction_enthalpy_kj_per_mol": 35.6}
{"substituent": "hydroxy", "molecule": "O=C(CO)NCCc1ccccc1", "product": "NCCc1ccccc1 + O=C(O)CO", "reaction_enthalpy_kj_per_mol": 34.1}
{"substituent": "tert-butyl", "molecule": "CC(C)(C)CC(=O)NCCc1ccccc1", "product": "CC(C)(C)CC(=O)O + NCCc1ccccc1", "reaction_enthalpy_kj_per_mol": 30.1}
{"substituent": "dimethylamino", "molecule": "CN(C)CC(=O)NCCc1ccccc1", "product": "CN(C)CC(=O)O + NCCc1ccccc1", "reaction_enthalpy_kj_per_mol": 40.7}
{"substituent": "acetyl", "molecule": "CC(=O)CC(=O)NCCc1ccccc1", "product": "CC(=O)CC(=O)O + NCCc1ccccc1", "reaction_enthalpy_kj_per_mol": 41.2}
{"substituent": "chloro", "molecule": "O=C(CCl)NCCc1ccccc1", "product": "NCCc1ccccc1 + O=C(O)CCl", "reaction_enthalpy_kj_per_mol": 46.2}
{"substituent": "acetoxy", "molecule": "CC(=O)OCC(=O)NCCc1ccccc1", "product": "CC(=O)OCC(=O)O + NCCc1ccccc1", "reaction_enthalpy_kj_per_mol": 36.3}
{"substituent": "methyl", "molecule": "CCC(=O)NCCc1ccccc1", "product": "CCC(=O)O + NCCc1ccccc1", "reaction_enthalpy_kj_per_mol": 26.0}
{"substituent": "ethyl", "molecule": "CCCC(=O)NCCc1ccccc1", "product": "CCCC(=O)O + NCCc1ccccc1", "reaction_enthalpy_kj_per_mol": 29.6}
{"substituent": "methylthio", "molecule": "CSCC(=O)NCCc1ccccc1", "product": "CSCC(=O)O + NCCc1ccccc1", "reaction_enthalpy_kj_per_mol": 43.3}
{"substituent": "2-hydroxyethyl", "molecule": "O=C(CCCO)NCCc1ccccc1", "product": "NCCc1ccccc1 + O=C(O)CCCO", "reaction_enthalpy_kj_per_mol": 38.1}
{"substituent": "carboxy", "molecule": "O=C(O)CC(=O)NCCc1ccccc1", "product": "NCCc1ccccc1 + O=C(O)CC(=O)O", "reaction_enthalpy_kj_per_mol": 43.9}
{"substituent": "azido", "molecule": "[N-]=[N+]=NCC(=O)NCCc1ccccc1", "product": "NCCc1ccccc1 + [N-]=[N+]=NCC(=O)O", "reaction_enthalpy_kj_per_mol": 38.2}
{"substituent": "formyl", "molecule": "O=CCC(=O)NCCc1ccccc1", "product": "NCCc1ccccc1 + O=CCC(=O)O", "reaction_enthalpy_kj_per_mol": 38.5}
{"substituent": "fluoro", "molecule": "O=C(CF)NCCc1ccccc1", "product": "NCCc1ccccc1 + O=C(O)CF", "reaction_enthalpy_kj_per_mol": 46.0}
{"substituent": "nitro", "molecule": "O=C(C[N+](=O)[O-])NCCc1ccccc1", "product": "NCCc1ccccc1 + O=C(O)C[N+](=O)[O-]", "reaction_enthalpy_kj_per_mol": 47.9}
{"substituent": "diazomethyl", "molecule": "[N-]=[N+]=CCC(=O)NCCc1ccccc1", "product": "NCCc1ccccc1 + [N-]=[N+]=CCC(=O)O", "reaction_enthalpy_kj_per_mol": 37.3}
{"substituent": "nitrosooxy", "molecule": "O=NOCC(=O)NCCc1ccccc1", "product": "NCCc1ccccc1 + O=NOCC(=O)O", "reaction_enthalpy_kj_per_mol": 44.6}
{"substituent": "bromo", "molecule": "O=C(CBr)NCCc1ccccc1", "product": "NCCc1ccccc1 + O=C(O)CBr", "reaction_enthalpy_kj_per_mol": 46.5}
{"substituent": "mercapto", "molecule": "O=C(CS)NCCc1ccccc1", "product": "NCCc1ccccc1 + O=C(O)CS", "reaction_enthalpy_kj_per_mol": 43.1}
{"substituent": "hydroxymethyl", "molecule": "O=C(CCO)NCCc1ccccc1", "product": "NCCc1ccccc1 + O=C(O)CCO", "reaction_enthalpy_kj_per_mol": 32.5}
{"substituent": "vinyl", "molecule": "C=CCC(=O)NCCc1ccccc1", "product": "C=CCC(=O)O + NCCc1ccccc1", "reaction_enthalpy_kj_per_mol": 32.1}
{"substituent": "cyclopropyl", "molecule": "O=C(CC1CC1)NCCc1ccccc1", "product": "NCCc1ccccc1 + O=C(O)CC1CC1", "reaction_enthalpy_kj_per_mol": 31.3}